Electron affinities of radicals (computed, isolated molecules, 298.15 K, ±2 kJ/mol)

radical: anion, electron affinity (kJ/mol)
[CH2]C(=O)NC1CN1C#N: [CH2-]C(=O)NC1CN1C#N, 213
CC(=O)[N]C1CN1C#N: CC(=O)[N-]C1CN1C#N, 337